**Calculated conformers (isolated molecules, atoms numbered as in the SMILES, hydrogens last, machine-learned potential, ±0.1 kcal/mol)**

**O=C(O)[C@@H]1C=C(Oc2ccccc2)C1**

conformer,shape,relative energy (kcal/mol)
1,O1-C2-O3-H15 -1°; O1-C2-C4-C5 89°; C5-C6-O7-C8 -5°; C6-O7-C8-C9 120°,0.00
2,O1-C2-O3-H15 -1°; O1-C2-C4-C5 86°; C5-C6-O7-C8 -5°; C6-O7-C8-C9 125°,0.01
3,O1-C2-O3-H15 -1°; O1-C2-C4-C5 94°; C5-C6-O7-C8 2°; C6-O7-C8-C9 66°,0.14
4,O1-C2-O3-H15 1°; O1-C2-C4-C5 16°; C5-C6-O7-C8 -7°; C6-O7-C8-C9 126°,0.17

**C[Si](C)(C)CC(=O)OCCCl**

conformer,shape,relative energy (kcal/mol)
1,C1-Si2-C5-C6 -82°; Si2-C5-C6-O7 -98°; C5-C6-O8-C9 -177°; C6-O8-C9-C10 77°; O8-C9-C10-Cl11 62°,0.00
2,C1-Si2-C5-C6 66°; Si2-C5-C6-O7 86°; C5-C6-O8-C9 -180°; C6-O8-C9-C10 -79°; O8-C9-C10-Cl11 -65°,0.40
3,C1-Si2-C5-C6 172°; Si2-C5-C6-O7 80°; C5-C6-O8-C9 178°; C6-O8-C9-C10 -82°; O8-C9-C10-Cl11 -177°,0.75
4,C1-Si2-C5-C6 176°; Si2-C5-C6-O7 84°; C5-C6-O8-C9 175°; C6-O8-C9-C10 -177°; O8-C9-C10-Cl11 67°,0.87
5,C1-Si2-C5-C6 175°; Si2-C5-C6-O7 -88°; C5-C6-O8-C9 -176°; C6-O8-C9-C10 -83°; O8-C9-C10-Cl11 -175°,0.98

**C=C(C)CC(O)(O)Cl**

conformer,shape,relative energy (kcal/mol)
1,C1-C2-C4-C5 -82°; C2-C4-C5-O6 54°; C4-C5-O6-H16 -52°; C4-C5-O7-H17 -175°,0.00
2,C1-C2-C4-C5 114°; C2-C4-C5-O6 64°; C4-C5-O6-H16 -171°; C4-C5-O7-H17 165°,2.82
3,C1-C2-C4-C5 74°; C2-C4-C5-O6 46°; C4-C5-O6-H16 -61°; C4-C5-O7-H17 177°,3.00
4,C1-C2-C4-C5 117°; C2-C4-C5-O6 66°; C4-C5-O6-H16 -179°; C4-C5-O7-H17 -64°,3.48

**CC(=O)/C=C(/O)C(C)(C)C**

conformer,shape,relative energy (kcal/mol)
1,C1-C2-C4-C5 -178°; C4-C5-O6-H15 1°; C4-C5-C7-C8 59°,0.00
2,C1-C2-C4-C5 178°; C4-C5-O6-H15 180°; C4-C5-C7-C8 -178°,0.59